**Reaction energies, calculated (isolated molecules, 298.15 K, ±3 kJ/mol)**

{"reaction": "NC(=O)C12CCC1CC2 + [H][H] ⇌ CCC1(C(N)=O)CCC1", "heat_of_reaction_kj_per_mol": -147.2}
{"reaction": "NC(=O)C12CCC1CC2 + ClCl ⇌ NC(=O)C12CCC1(Cl)CC2 + Cl", "heat_of_reaction_kj_per_mol": -146.3}
{"reaction": "C#CCC(=O)CC=O + CO ⇌ C#CCC(=O)CC(O)OC", "heat_of_reaction_kj_per_mol": -59.5}
{"reaction": "C#CCC(=O)CC=O + NO ⇌ C#CCC(=O)CC=NO + O", "heat_of_reaction_kj_per_mol": -56.4}